**Computed isomers (gas phase, 298.15 K)**

C8H12O2S (±0.5 kcal/mol):

| isomer | ΔH relative to the lowest isomer listed (kcal/mol) |
| --- | --- |
| C=CCSC(=O)CCC(C)=O | 0.0 |
| C=CCCC(=O)/C=C(\O)SC | 7.0 |
| CC#CCC(=O)O[C@@H](C)CS | 19.1 |
| C#CCCC(=O)O[C@@H](C)CS | 21.5 |
| C#CCC[C@@H](C)OC(=O)CS | 23.1 |
| C#CC[C@@H](C)OC(=O)CSC | 24.5 |
| C=CCCC(=O)SC[C@@H]1CO1 | 30.8 |
| CC#CCSC(=O)CCOC | 39.5 |

C12H22N6O3S (±0.9 kcal/mol):

| isomer | ΔH relative to the lowest isomer listed (kcal/mol) |
| --- | --- |
| CS[C@@H]1NC[C@@H](C(=O)O)[C@H](CCOc2nn[nH]n2)[C@H]1N(C)C | 0.0 |
| C[C@@H]1CCC[C@@H](NN)[C@H]1S[C@@]1([C@@H](O)c2nnno2)CNOC1 | 72.3 |

C12H14O3 (±0.2 kcal/mol):

| isomer | ΔH relative to the lowest isomer listed (kcal/mol) |
| --- | --- |
| O=C(O)[C@@H]1CC[C@@H](Oc2ccccc2)C1 | 0.0 |
| O=C(O)[C@@H]1CC[C@H](Oc2ccccc2)C1 | 0.4 |

C10H15N3O3S (±0.3 kcal/mol):

| isomer | ΔH relative to the lowest isomer listed (kcal/mol) |
| --- | --- |
| CCO[C@@H]1OCC[C@@H]1SCc1cnc(O)nn1 | 0.0 |
| CCO[C@@H]1OCC[C@H]1SCc1cnc(O)nn1 | 0.6 |

C7H4F2N2 (±0.5 kcal/mol):

| isomer | ΔH relative to the lowest isomer listed (kcal/mol) |
| --- | --- |
| Fc1ccc2nc(F)[nH]c2c1 | 0.0 |
| N#Cc1cccnc1C(F)F | 14.2 |
| N#Cc1ncccc1C(F)F | 15.1 |
| C#Cc1nccc(C(F)F)n1 | 49.8 |
| FC(F)C#Cc1cncnc1 | 51.9 |
| C#Cc1cnnc(C(F)F)c1 | 69.3 |

C14H21N5O3S2 (±0.3 kcal/mol):

| isomer | ΔH relative to the lowest isomer listed (kcal/mol) |
| --- | --- |
| O=C(N[C@@]1(COc2ncns2)CCN1)[C@@H]1OC[C@H]2CCCN[C@@H]2S1 | 0.0 |
| O=C(N[C@@]1(COc2ncns2)CCN1)[C@@H]1OC[C@@H]2CCCN[C@@H]2S1 | 3.6 |
| O=C(N[C@@]1(COc2ncns2)CCN1)[C@H]1OC[C@@H]2CCCN[C@@H]2S1 | 4.3 |
| O=C(N[C@@]1(COc2ncns2)CCN1)[C@@H]1OC[C@@H]2CCCN[C@H]2S1 | 5.4 |

C3H7NO3SSi (±0.4 kcal/mol):

| isomer | ΔH relative to the lowest isomer listed (kcal/mol) |
| --- | --- |
| CS(=O)(=O)CO[SiH2]C#N | 0.0 |
| O=C(C[N+](=O)[O-])SC[SiH3] | 77.8 |
| O=[N+]([O-])COC(=S)C[SiH3] | 85.8 |

C15H24O4S2 (±0.3 kcal/mol):

| isomer | ΔH relative to the lowest isomer listed (kcal/mol) |
| --- | --- |
| C=C(C)[C@@H](C)O[C@@]12SCCC[C@@H](C(C)=O)[C@H]1OCO[C@@H]2S | 0.0 |
| C=C(C)[C@@H](C)O[C@]12SCCC[C@@H](C(C)=O)[C@H]1OCO[C@@H]2S | 2.0 |
| C=C(C)[C@@H](C)O[C@@]12SCCC[C@H](C(C)=O)[C@H]1OCO[C@@H]2S | 2.4 |
| C=C(C)[C@@H](C)O[C@@]12SCCC[C@H](C(C)=O)[C@@H]1OCO[C@H]2S | 3.8 |